**Proton affinities (computed, gas phase, 298.15 K, ±2 kJ/mol)**

CN(C)c1ncccc1O:

ion formed: atom, proton affinity (kJ/mol)
CN(C)c1[nH+]cccc1O: N, 956.4
C[NH+](C)c1ncccc1O: N, 947.2

COC(=O)c1cccnc1C#N:

COC(=O)c1ccc[nH+]c1C#N: N, 873.8
COC(=O)c1cccnc1C#[NH+]: N, 831.1
COC(=[OH+])c1cccnc1C#N: O, 824.1
C[OH+]C(=O)c1cccnc1C#N: O, 746.1

COC(=O)c1cccnc1C(C)=O:

COC(=O)c1ccc[nH+]c1C(C)=O: N, 922.8
COC(=O)c1cccnc1C(C)=[OH+]: O, 912.1

COC(=O)c1cccnc1C(F)(F)F:

COC(=O)c1ccc[nH+]c1C(F)(F)F: N, 888.7
COC(=[OH+])c1cccnc1C(F)(F)F: O, 826.3
C[OH+]C(=O)c1cccnc1C(F)(F)F: O, 747.0

COC(=O)c1cccnc1C1CC1:

COC(=O)c1ccc[nH+]c1C1CC1: N, 944.2
COC(=[OH+])c1cccnc1C1CC1: O, 865.3

COC(=O)c1cccnc1CO:

COC(=O)c1ccc[nH+]c1CO: N, 955.0
COC(=[OH+])c1cccnc1CO: O, 882.9

COC(=O)c1cccnc1Cc1ccccc1:

COC(=O)c1ccc[nH+]c1Cc1ccccc1: N, 965.8
COC(=[OH+])c1cccnc1Cc1ccccc1: O, 873.1
C[OH+]C(=O)c1cccnc1Cc1ccccc1: O, 793.6

COC(=O)c1cccnc1Cl:

COC(=O)c1ccc[nH+]c1Cl: N, 903.6
COC(=[OH+])c1cccnc1Cl: O, 853.3
C[OH+]C(=O)c1cccnc1Cl: O, 768.2